**Electron affinities of radicals, computed (gas phase, 298.15 K, machine-learned potential, ±0.5 kcal/mol)**

radical	anion	electron affinity (kcal/mol)
C=CC1CCCC([NH])C1	C=CC1CCCC([NH-])C1	21.4
C=CC1CCCC([S])C1	C=CC1CCCC([S-])C1	50.7
CC1CCC[C](C=O)C1	CC1CCC[C-](C=O)C1	37.1
CC1CCCC(C[NH])C1	CC1CCCC(C[NH-])C1	17.5
CC1CCCC(C[O])C1	CC1CCCC(C[O-])C1	43.6
CCC1CCCC([NH])C1	CCC1CCCC([NH-])C1	20.0
COC1CCCC([S])C1	COC1CCCC([S-])C1	51.1